## Computed dissociation curves (isolated molecules, molecules kept rigid in the shapes that they have in contact, zero with the same shapes far apart, ±0.1 kcal/mol)

### COC=O and NO, O···H

distance (Å),energy (kcal/mol)
1.72,-1.7
1.92,-4.3
2.12,-4.9
2.32,-4.6
2.52,-4.0
2.82,-3.0
3.12,-2.2
3.62,-1.3
4.12,-0.8
5.12,-0.4
6.12,-0.2
8.12,-0.1

### O=C[O-] and O, O···H

distance (Å),energy (kcal/mol)
1.58,-12.9
1.78,-19.1
1.98,-20.5
2.18,-19.8
2.38,-18.1
2.68,-15.4
2.98,-12.8
3.48,-9.6
3.98,-7.3
4.98,-4.7
5.98,-3.2
7.98,-1.8

### [Br-] and CC(C)(C)C, Br···H

distance (Å),energy (kcal/mol)
2.54,-5.7
2.74,-6.9
2.94,-7.2
3.14,-7.0
3.34,-6.5
3.64,-5.6
3.94,-4.6
4.44,-3.3
4.94,-2.3
5.94,-1.2
6.94,-0.6
8.94,-0.2

### O=C(O)NCl and CCO, H···O

distance (Å),energy (kcal/mol)
1.30,-1.9
1.50,-9.8
1.70,-11.5
1.90,-10.6
2.10,-9.0
2.40,-6.7
2.70,-4.8
3.20,-2.8
3.70,-1.7
4.70,-0.7
5.70,-0.3
7.70,-0.1

### ClCBr and N, Br···N

distance (Å),energy (kcal/mol)
3.34,-2.7
3.54,-4.2
3.74,-4.5
3.94,-4.3
4.14,-3.8
4.44,-3.0
4.74,-2.3
5.24,-1.4
5.74,-0.9
6.74,-0.4
7.74,-0.2
9.74,-0.1

### FC(F)(F)CCl and N#Cc1ccccc1, Cl···C

distance (Å),energy (kcal/mol)
3.55,-3.4
3.75,-4.9
3.95,-5.3
4.15,-5.1
4.35,-4.6
4.65,-3.7
4.95,-3.0
5.45,-2.0
5.95,-1.4
6.95,-0.7
7.95,-0.4
9.95,-0.2